# Computed bonds broken and formed (isolated molecules, 298.15 K, bond dissociation enthalpies in kJ/mol, machine-learned potential, ±3 kJ/mol)

O=P(O)(O)OP(=O)(O)OCCO + [H][H] → O=P(O)(O)OP(=O)(O)O + CCO: ΔH -71.2 kJ/mol
  broken: O-C in O=P(O)(O)OP(=O)(O)OCCO 420.3, H-H in [H][H] 435.4
  formed: O-H in O=P(O)(O)OP(=O)(O)O 500.6, C-H in CCO 426.3

O=P(O)(O)OP(=O)(O)OCCc1ccccc1 + Cl → ClCc1ccccc1 + COP(=O)(O)OP(=O)(O)O: ΔH 52.7 kJ/mol
  broken: C-C in O=P(O)(O)OP(=O)(O)OCCc1ccccc1 354.8, Cl-H in Cl 431.1
  formed: C-Cl in ClCc1ccccc1 299.6, C-H in COP(=O)(O)OP(=O)(O)O 433.6